Conformers (computed, gas phase, atoms numbered as in the SMILES, hydrogens last, machine-learned potential, ±0.1 kcal/mol)

NC(=O)[C@]1(OC(=O)c2cocn2)CCCC[C@@H](/C=N\O)C1

conformer,shape,ΔE (kcal/mol)
1,H22-N1-C2-O3 -166°; N1-C2-C4-O5 -153°; C2-C4-O5-C6 57°; C4-O5-C6-O7 4°; O5-C6-C8-C9 176°; hydrogen bond N1-H···O20 2.02 Å,0.00
2,H22-N1-C2-O3 -8°; N1-C2-C4-O5 -152°; C2-C4-O5-C6 56°; C4-O5-C6-O7 7°; O5-C6-C8-C9 11°; hydrogen bond N1-H···O20 2.02 Å,0.44
3,H22-N1-C2-O3 177°; N1-C2-C4-O5 -32°; C2-C4-O5-C6 -65°; C4-O5-C6-O7 7°; O5-C6-C8-C9 -178°,0.83
4,H22-N1-C2-O3 -6°; N1-C2-C4-O5 -159°; C2-C4-O5-C6 59°; C4-O5-C6-O7 5°; O5-C6-C8-C9 175°; hydrogen bond N1-H···O20 2.07 Å,2.84

C=C[C@H](OC(=O)Cc1ccncc1)C(N)=O

conformer,shape,ΔE (kcal/mol)
1,C1-C2-C3-O4 -6°; C2-C3-O4-C5 148°; C3-O4-C5-O6 -6°; O4-C5-C7-C8 -70°; C5-C7-C8-C9 -80°,0.00
2,C1-C2-C3-O4 -3°; C2-C3-O4-C5 92°; C3-O4-C5-O6 4°; O4-C5-C7-C8 80°; C5-C7-C8-C9 71°,0.77
3,C1-C2-C3-O4 -4°; C2-C3-O4-C5 95°; C3-O4-C5-O6 4°; O4-C5-C7-C8 84°; C5-C7-C8-C9 -110°,0.80
4,C1-C2-C3-O4 136°; C2-C3-O4-C5 155°; C3-O4-C5-O6 -5°; O4-C5-C7-C8 -73°; C5-C7-C8-C9 -79°,0.92
5,C1-C2-C3-O4 -126°; C2-C3-O4-C5 164°; C3-O4-C5-O6 -8°; O4-C5-C7-C8 -34°; C5-C7-C8-C9 -49°,2.09

FC/N=C/C=C/S

conformer,shape,ΔE (kcal/mol)
1,F1-C2-N3-C4 0°; N3-C4-C5-C6 -180°; C5-C6-S7-H13 0°,0.00
2,F1-C2-N3-C4 0°; N3-C4-C5-C6 -180°; C5-C6-S7-H13 173°,0.41
3,F1-C2-N3-C4 0°; N3-C4-C5-C6 -1°; C5-C6-S7-H13 -1°,2.29
4,F1-C2-N3-C4 0°; N3-C4-C5-C6 0°; C5-C6-S7-H13 179°,2.52
5,F1-C2-N3-C4 180°; N3-C4-C5-C6 -180°; C5-C6-S7-H13 0°,3.92

13
FC/N=C/C=C/S conformer 1, 0.00 kcal/mol
F 1.5154 -0.8570 2.4137
C 1.4829 0.4993 2.1077
N 0.7426 0.8257 0.9402
C 0.1766 -0.1064 0.2787
C -0.5883 0.1956 -0.9162
C -1.1868 -0.7784 -1.6169
S -2.1420 -0.6075 -3.0615
H 1.0401 1.0094 2.9617
H 2.5141 0.8221 1.9743
H 0.2428 -1.1516 0.5813
H -0.6531 1.2349 -1.2120
H -1.1033 -1.8096 -1.2947
H -2.0408 0.7234 -3.1564

13
FC/N=C/C=C/S conformer 2, 0.41 kcal/mol
F -0.8509 2.7986 0.3922
C -1.8075 1.8496 0.7375
N -1.3996 0.5021 0.5515
C -0.2312 0.2608 0.1007
C 0.2183 -1.1038 -0.0988
C 1.4460 -1.3603 -0.5722
S 2.0577 -2.9799 -0.7961
H -2.0463 2.0044 1.7886
H -2.6855 2.0424 0.1230
H 0.4669 1.0600 -0.1488
H -0.4763 -1.8958 0.1498
H 2.1185 -0.5493 -0.8180
H 3.1900 -2.6287 -1.4096

13
FC/N=C/C=C/S conformer 3, 2.29 kcal/mol
F -2.5064 -1.5280 0.9388
C -2.1135 -0.2402 1.2853
N -0.8991 0.1885 0.6879
C -0.2788 -0.5967 -0.1014
C 0.9778 -0.2160 -0.7477
C 1.5398 0.9878 -0.5718
S 3.0226 1.5709 -1.2640
H -2.9152 0.4311 0.9813
H -2.0013 -0.2210 2.3683
H -0.6618 -1.5906 -0.3252
H 1.4464 -0.9567 -1.3826
H 1.0519 1.7140 0.0664
H 3.3376 0.4569 -1.9352

13
FC/N=C/C=C/S conformer 4, 2.52 kcal/mol
F 1.1381 2.8591 -0.5758
C 1.5821 1.6003 -0.9644
N 0.7856 0.5219 -0.4990
C -0.2432 0.7619 0.2142
C -1.0993 -0.3108 0.7226
C -0.8512 -1.6038 0.4721
S -1.8594 -2.8924 1.0722
H 1.5945 1.5879 -2.0534
H 2.5940 1.4850 -0.5787
H -0.5261 1.7803 0.4738
H -1.9537 -0.0177 1.3190
H 0.0064 -1.8782 -0.1264
H -1.1678 -3.8936 0.5238

FC/N=C/C=C\S

conformer,shape,ΔE (kcal/mol)
1,F1-C2-N3-C4 0°; N3-C4-C5-C6 -1°; C5-C6-S7-H13 0°,0.00
2,F1-C2-N3-C4 0°; N3-C4-C5-C6 179°; C5-C6-S7-H13 173°,1.51
3,F1-C2-N3-C4 0°; N3-C4-C5-C6 -180°; C5-C6-S7-H13 0°,1.97
4,F1-C2-N3-C4 -129°; N3-C4-C5-C6 0°; C5-C6-S7-H13 0°,2.09

13
FC/N=C/C=C\S conformer 1, 0.00 kcal/mol
F -2.7813 0.2174 0.6587
C -1.9965 -0.8451 0.2360
N -0.6292 -0.5147 0.0126
C -0.2366 0.6907 0.1997
C 1.1304 1.1365 0.0040
C 2.1982 0.4044 -0.3766
S 2.2936 -1.2801 -0.7551
H -2.0529 -1.6132 1.0057
H -2.4274 -1.2140 -0.6936
H -0.9432 1.4511 0.5260
H 1.3048 2.1870 0.1920
H 3.1543 0.9020 -0.4704
H 0.9858 -1.5221 -0.5390

13
FC/N=C/C=C\S conformer 2, 1.51 kcal/mol
F -2.4842 0.5710 1.1980
C -2.0406 1.5866 0.3595
N -0.7899 1.3365 -0.2658
C -0.1784 0.2425 -0.0249
C 1.0961 -0.0338 -0.6620
C 1.8170 -1.1469 -0.4529
S 1.3582 -2.4293 0.6503
H -2.7978 1.7214 -0.4113
H -1.9581 2.4891 0.9631
H -0.5925 -0.5060 0.6505
H 1.4711 0.7163 -1.3441
H 2.7572 -1.2853 -0.9654
H 2.3420 -3.2621 0.3051

13
FC/N=C/C=C\S conformer 3, 1.97 kcal/mol
F 1.4061 2.2431 -0.3289
C 0.6934 2.1893 0.8646
N -0.0584 0.9990 1.0527
C -0.0345 0.0975 0.1489
C -0.7971 -1.1231 0.3230
C -0.8570 -2.1489 -0.5432
S -0.0898 -2.3786 -2.0937
H 1.4159 2.2817 1.6738
H 0.0141 3.0401 0.8710
H 0.5530 0.2318 -0.7572
H -1.3646 -1.1968 1.2406
H -1.4672 -3.0066 -0.2934
H 0.5860 -1.2285 -2.1582

13
FC/N=C/C=C\S conformer 4, 2.09 kcal/mol
F -1.0968 -0.6090 -2.7541
C -0.1559 0.1977 -2.1566
N -0.0203 -0.1904 -0.7846
C -0.1090 0.7471 0.0868
C 0.0366 0.5562 1.5134
C 0.2755 -0.6048 2.1631
S 0.4709 -2.1936 1.5207
H 0.7893 0.0371 -2.6738
H -0.4872 1.2343 -2.2733
H -0.3025 1.7757 -0.2348
H -0.0585 1.4473 2.1178
H 0.3611 -0.5794 3.2415
H 0.2967 -1.8181 0.2339